Deprotonation enthalpies (calculated, isolated molecules, 298.15 K, machine-learned potential, ±0.5 kcal/mol):

**[N-]=[N+]=NC=CS**

ion formed: atom, deprotonation enthalpy (kcal/mol)
- [N-]=[N+]=NC=C[S-]: S, 337.6

**CC(C)C1CCCCC1N**

- CC(C)C1CCCCC1[NH-]: N, 391.3

**N#CC(O)C(=O)OCC1CC1**

- N#C[C-](O)C(=O)OCC1CC1: C, 340.7
- N#CC([O-])C(=O)OCC1CC1: O, 348.9

**C=Cc1cccc(C(=O)CC(=O)O)c1**

- C=Cc1cccc(C(=O)[CH-]C(=O)O)c1: C, 326.0
- C=Cc1cccc(C(=O)CC(=O)[O-])c1: O, 332.9

**NC(=O)C1CC(C(=O)O)CCC1=O**

- NC(=O)C1CC(C(=O)[O-])CCC1=O: O, 333.4
- NC(=O)[C-]1CC(C(=O)O)CCC1=O: C, 335.8
- NC(=O)C1CC(C(=O)O)C[CH-]C1=O: C, 346.8
- [NH-]C(=O)C1CC(C(=O)O)CCC1=O: N, 348.5
- NC(=O)C1C[C-](C(=O)O)CCC1=O: C, 355.2